Conformers, calculated (gas phase, atoms numbered as in the SMILES, hydrogens last, machine-learned potential, ±0.1 kcal/mol)

C=Cc1cnnn1C(=O)OC:

conformer: shape, relative energy (kcal/mol)
1: C1-C2-C3-C4 1°; N6-N7-C8-O9 180°; N7-C8-O10-C11 180°, 0.00
2: C1-C2-C3-C4 31°; N6-N7-C8-O9 7°; N7-C8-O10-C11 -179°, 2.28

C=Cc1cnoc1:

1: C1-C2-C3-C4 0°, 0.00
2: C1-C2-C3-C4 -179°, 1.16

C=Cc1cnoc1[Si@@](C)(CN)C[N+](=O)[O-]:

1: C1-C2-C3-C4 -5°; O6-C7-Si8-C9 25°; C7-Si8-C10-N11 80°; Si8-C10-N11-H25 71°; C7-Si8-C12-N13 176°; hydrogen bond N11-H···O14 2.27 Å, 0.00
2: C1-C2-C3-C4 12°; O6-C7-Si8-C9 -134°; C7-Si8-C10-N11 66°; Si8-C10-N11-H25 171°; C7-Si8-C12-N13 96°, 0.98
3: C1-C2-C3-C4 -1°; O6-C7-Si8-C9 -127°; C7-Si8-C10-N11 -61°; Si8-C10-N11-H25 -167°; C7-Si8-C12-N13 163°, 1.64
4: C1-C2-C3-C4 3°; O6-C7-Si8-C9 121°; C7-Si8-C10-N11 -174°; Si8-C10-N11-H25 171°; C7-Si8-C12-N13 177°; hydrogen bond N11-H···O15 2.25 Å, 1.93
5: C1-C2-C3-C4 -12°; O6-C7-Si8-C9 118°; C7-Si8-C10-N11 -78°; Si8-C10-N11-H25 -72°; C7-Si8-C12-N13 176°, 2.01

C=Cc1coc(S(N)(=O)=O)c1N(C#N)C(C)=O:

1: C1-C2-C3-C4 179°; O5-C6-S7-N8 -82°; C6-S7-N8-H22 -58°; C6-C11-N12-C13 109°; C11-N12-C15-C16 172°; hydrogen bond N8-H···O17 2.11 Å, 0.00
2: C1-C2-C3-C4 24°; O5-C6-S7-N8 84°; C6-S7-N8-H22 -74°; C6-C11-N12-C13 -118°; C11-N12-C15-C16 -173°; hydrogen bond N8-H···O17 2.10 Å, 0.52
3: C1-C2-C3-C4 -21°; O5-C6-S7-N8 -80°; C6-S7-N8-H22 142°; C6-C11-N12-C13 120°; C11-N12-C15-C16 174°; hydrogen bond N8-H···O17 2.23 Å, 2.19
4: C1-C2-C3-C4 -37°; O5-C6-S7-N8 93°; C6-S7-N8-H22 68°; C6-C11-N12-C13 53°; C11-N12-C15-C16 170°, 2.36
5: C1-C2-C3-C4 174°; O5-C6-S7-N8 88°; C6-S7-N8-H22 -127°; C6-C11-N12-C13 59°; C11-N12-C15-C16 166°, 3.28

C=Cc1csc(C(C)(C)C)c1O[C@@H](C)N[C@@H]1CS[C@H]2S[C@H]21:

1: C1-C2-C3-C4 155°; S5-C6-C7-C8 -14°; C6-C11-O12-C13 119°; C11-O12-C13-C14 171°; O12-C13-N15-C16 91°, 0.00
2: C1-C2-C3-C4 -30°; S5-C6-C7-C8 -163°; C6-C11-O12-C13 110°; C11-O12-C13-C14 177°; O12-C13-N15-C16 141°, 0.86
3: C1-C2-C3-C4 155°; S5-C6-C7-C8 102°; C6-C11-O12-C13 86°; C11-O12-C13-C14 93°; O12-C13-N15-C16 -71°, 1.17
4: C1-C2-C3-C4 -38°; S5-C6-C7-C8 1°; C6-C11-O12-C13 131°; C11-O12-C13-C14 155°; O12-C13-N15-C16 66°, 2.65
5: C1-C2-C3-C4 -18°; S5-C6-C7-C8 123°; C6-C11-O12-C13 113°; C11-O12-C13-C14 -10°; O12-C13-N15-C16 68°, 2.72

C=Cc1csc(C(C)(C)C)c1O[C@@H](C)N[C@H]1CS[C@@H]2S[C@@H]21:

1: C1-C2-C3-C4 12°; S5-C6-C7-C8 156°; C6-C11-O12-C13 -87°; C11-O12-C13-C14 -177°; O12-C13-N15-C16 100°, 0.00
2: C1-C2-C3-C4 36°; S5-C6-C7-C8 108°; C6-C11-O12-C13 -124°; C11-O12-C13-C14 64°; O12-C13-N15-C16 -55°, 0.29
3: C1-C2-C3-C4 157°; S5-C6-C7-C8 126°; C6-C11-O12-C13 117°; C11-O12-C13-C14 177°; O12-C13-N15-C16 136°, 0.68
4: C1-C2-C3-C4 37°; S5-C6-C7-C8 112°; C6-C11-O12-C13 -125°; C11-O12-C13-C14 73°; O12-C13-N15-C16 61°, 1.01
5: C1-C2-C3-C4 -22°; S5-C6-C7-C8 -156°; C6-C11-O12-C13 83°; C11-O12-C13-C14 64°; O12-C13-N15-C16 -54°, 1.13